Enthalpies of homolysis of CC(C)(C)c1ccc2nc(N)[nH]c2c1 (computed, gas phase, 298.15 K, ±0.6 kcal/mol):

| bond | radicals formed | enthalpy of homolysis (kcal/mol) |
| --- | --- | --- |
| C-H | CC(C)(C)c1c[c]c2nc(N)[nH]c2c1 + [H] | 114.1 |
| C-H | CC(C)(C)c1[c]c2[nH]c(N)nc2cc1 + [H] | 112.1 |
| C-H | CC(C)(C)c1[c]cc2nc(N)[nH]c2c1 + [H] | 111.6 |
| C-N | CC(C)(C)c1ccc2n[c][nH]c2c1 + [NH2] | 111.2 |
| C-H | [CH2]C(C)(C)c1ccc2nc(N)[nH]c2c1 + [H] | 102.2 |
| C-C | C[C](C)C + Nc1nc2cc[c]cc2[nH]1 | 98.3 |
| N-H | CC(C)(C)c1ccc2nc([NH])[nH]c2c1 + [H] | 86.0 |
| N-H | CC(C)(C)c1ccc2c(c1)[N]C(N)=N2 + [H] | 85.7 |
| C-C | [CH3] + C[C](C)c1ccc2nc(N)[nH]c2c1 | 75.8 |